Enthalpies of isomers, computed (gas phase, 298.15 K):

C8H11NO2S (±0.02 eV)

| isomer | enthalpy above the lowest of these (eV) |
| --- | --- |
| CC(=O)Oc1cscc1N(C)C | 0.173 |
| CS(=O)(=O)c1ccc(CN)cc1 | 0.001 |
| CS(=O)(=O)c1ccc(C2CC2)[nH]1 | 0.932 |
| CS(=O)(=O)c1ccccc1CN | 0.026 |
| COC(=O)c1cscc1N(C)C | 0.152 |
| CS(=O)(=O)c1cccc(CN)c1 | 0.000 |

C4H8ClNS (±0.007 eV)

| isomer | enthalpy above the lowest of these (eV) |
| --- | --- |
| C/N=C(/CCl)SC | 0.094 |
| C/N=C(\CCl)SC | 0.000 |

C6H14NO3P (±0.009 eV)

| isomer | enthalpy above the lowest of these (eV) |
| --- | --- |
| COP(=O)(C/C=C/CN)OC | 0.000 |
| COP(=O)(C/C=C\CN)OC | 0.006 |

C12H14O3 (±0.03 eV)

| isomer | enthalpy above the lowest of these (eV) |
| --- | --- |
| C#CC[C@@](O)(OC)c1ccc(OC)cc1 | 0.428 |
| C#CCC[C@@](O)(OC)Oc1ccccc1 | 0.082 |
| CC#CC[C@@](O)(OC)Oc1ccccc1 | 0.000 |